# Calculated enthalpies of isomers of C13H13NO3 (gas phase, 298.15 K, machine-learned potential, ±0.3 kcal/mol)

isomer: relative enthalpy (kcal/mol)
COc1ccc(/C=C/C=C/C=C/[N+](=O)[O-])cc1: 0.0
COc1ccc(/C=C/C=C\C=C\[N+](=O)[O-])cc1: 1.5
COc1ccc(/C=C/C=C/C=C\[N+](=O)[O-])cc1: 1.9
COc1ccc(/C=C/C=C\C=C/[N+](=O)[O-])cc1: 4.2